# Proton affinities, calculated (isolated molecules, 298.15 K, machine-learned potential, ±0.5 kcal/mol)

## C#Cc1cccc(C(=O)NCc2ccccc2)c1

ion formed,atom,proton affinity (kcal/mol)
C#Cc1cccc(C(=[OH+])NCc2ccccc2)c1,O,219.6

## C=C(C1CO1)[Si](C)(C)C

ion formed,atom,proton affinity (kcal/mol)
C=C(C1C[OH+]1)[Si](C)(C)C,O,197.3

## O=Cc1ccns1

ion formed,atom,proton affinity (kcal/mol)
O=Cc1cc[nH+]s1,N,204.2
[OH+]=Cc1ccns1,O,189.7